**Proton affinities of O=S(=O)(O)OCC1CO1 (computed, gas phase, 298.15 K, machine-learned potential, ±0.5 kcal/mol)**

ion formed             atom  proton affinity (kcal/mol)
O=S(=O)(O)OCC1C[OH+]1  O     192.6
O=S(=O)(O)[OH+]CC1CO1  O     169.4